Reaction enthalpies from bond strengths (computed, isolated molecules, 298.15 K, bond dissociation enthalpies in kJ/mol, ±2 kJ/mol):

COCCF + C → COC + CCF
Broken: O-C in COCCF 357, C-H in C 438
Formed: O-C in COC 349, C-H in CCF 431
ΔH = 795 - 780 = 15 kJ/mol

NC(B(O)O)C(=O)NCCCl + ClCl → NC(B(O)O)C(=O)NCCl + ClCCl
Broken: C-C in NC(B(O)O)C(=O)NCCCl 346, Cl-Cl in ClCl 242
Formed: C-Cl in NC(B(O)O)C(=O)NCCl 313, C-Cl in ClCCl 330
ΔH = 588 - 643 = -55 kJ/mol